# Computed tautomeric equilibria (gas phase, 298.15 K, ±0.6 kcal/mol)

tautomer A,tautomer B,ΔH (A to B) (kcal/mol),ΔG (A to B) (kcal/mol),B at equilibrium (%)
O=C(O)c1cccc(C(O)=CS)c1,O=C(O)c1cccc(C(=O)CS)c1,-5.7,-5.9,>99
O=C(O)c1cccc(C(O)C=S)c1,O=C(O)c1cccc(C(=O)CS)c1,-14.1,-14.6,>99